## Calculated conformers of N#CCCO/C=C/[N+](=O)[O-] (isolated molecules, atoms numbered as in the SMILES, hydrogens last, from a machine-learned potential, ±0.004 eV)

| conformer | shape | ΔE (eV) |
| --- | --- | --- |
| 1 | C2-C3-C4-O5 -180°; C3-C4-O5-C6 -180°; C4-O5-C6-C7 0°; C6-C7-N8-O9 179° | 0.000 |
| 2 | C2-C3-C4-O5 -66°; C3-C4-O5-C6 179°; C4-O5-C6-C7 0°; C6-C7-N8-O9 180° | 0.014 |
| 3 | C2-C3-C4-O5 179°; C3-C4-O5-C6 81°; C4-O5-C6-C7 1°; C6-C7-N8-O9 -179° | 0.056 |
| 4 | C2-C3-C4-O5 180°; C3-C4-O5-C6 -180°; C4-O5-C6-C7 -180°; C6-C7-N8-O9 180° | 0.075 |
| 5 | C2-C3-C4-O5 65°; C3-C4-O5-C6 180°; C4-O5-C6-C7 178°; C6-C7-N8-O9 0° | 0.088 |

16
N#CCCO/C=C/[N+](=O)[O-] conformer 1, 0.000 eV
N 2.377 3.209 -1.650
C 1.473 2.493 -1.720
C 0.340 1.572 -1.777
C 0.323 0.671 -0.556
O -0.805 -0.181 -0.715
C -1.027 -1.068 0.259
C -0.292 -1.232 1.365
N -0.693 -2.247 2.311
O 0.019 -2.363 3.300
O -1.691 -2.917 2.083
H 0.414 0.969 -2.680
H -0.585 2.144 -1.828
H 1.234 0.074 -0.497
H 0.220 1.255 0.361
H -1.896 -1.682 0.081
H 0.589 -0.697 1.665

16
N#CCCO/C=C/[N+](=O)[O-] conformer 2, 0.014 eV
N 2.653 1.711 -2.338
C 2.004 1.905 -1.402
C 1.195 2.128 -0.205
C 0.556 0.846 0.290
O -0.372 0.430 -0.703
C -1.029 -0.708 -0.469
C -0.902 -1.487 0.612
N -1.701 -2.686 0.698
O -1.542 -3.359 1.709
O -2.473 -2.958 -0.212
H 0.422 2.862 -0.429
H 1.832 2.538 0.577
H 1.305 0.067 0.441
H 0.029 1.028 1.229
H -1.712 -0.972 -1.261
H -0.264 -1.344 1.464

16
N#CCCO/C=C/[N+](=O)[O-] conformer 3, 0.056 eV
N -1.817 0.320 3.552
C -0.953 0.243 2.789
C 0.115 0.191 1.793
C -0.119 1.249 0.717
O 0.933 1.219 -0.241
C 0.880 0.288 -1.198
C -0.076 -0.629 -1.386
N 0.055 -1.537 -2.501
O -0.857 -2.343 -2.639
O 1.037 -1.460 -3.226
H 0.146 -0.806 1.358
H 1.071 0.374 2.281
H -1.084 1.114 0.228
H -0.086 2.242 1.152
H 1.725 0.332 -1.868
H -0.968 -0.798 -0.811

16
N#CCCO/C=C/[N+](=O)[O-] conformer 4, 0.075 eV
N -1.693 3.655 -2.292
C -1.121 2.659 -2.161
C -0.407 1.402 -1.953
C -0.479 0.988 -0.495
O 0.240 -0.240 -0.396
C 0.275 -0.767 0.836
C 0.916 -1.913 1.071
N 0.926 -2.443 2.410
O 1.529 -3.497 2.564
O 0.349 -1.829 3.300
H 0.633 1.526 -2.251
H -0.848 0.630 -2.580
H -0.020 1.742 0.145
H -1.514 0.839 -0.186
H -0.232 -0.243 1.636
H 1.447 -2.508 0.350